## Conformers, calculated (isolated molecules, atoms numbered as in the SMILES, hydrogens last, ±0.4 kJ/mol)

### CC[C@H]1CCCO[C@@H]2CC[C@H]12

conformer	shape	energy above the lowest (kJ/mol)
1	C1-C2-C3-C4 74°	0.00
2	C1-C2-C3-C4 -63°	1.33
3	C1-C2-C3-C4 73°	2.44
4	C1-C2-C3-C4 61°	6.61
5	C1-C2-C3-C4 -75°	9.30

### CC[C@H]1CCCO[C@@H]2CC[C@@H]12

conformer	shape	energy above the lowest (kJ/mol)
1	C1-C2-C3-C4 57°	0.00
2	C1-C2-C3-C4 159°	0.42
3	C1-C2-C3-C4 -57°	6.31
4	C1-C2-C3-C4 67°	7.19
5	C1-C2-C3-C4 150°	11.10

### CC[C@H]1CCCS1

conformer	shape	energy above the lowest (kJ/mol)
1	C1-C2-C3-C4 178°	0.00
2	C1-C2-C3-C4 179°	1.05
3	C1-C2-C3-C4 64°	1.66
4	C1-C2-C3-C4 74°	3.29
5	C1-C2-C3-C4 -56°	5.31

### CC[C@H]1CCCSC[C@H]1OC(=O)c1cccc2ncccc12

conformer	shape	energy above the lowest (kJ/mol)
1	C1-C2-C3-C4 74°; C8-C9-O10-C11 -80°; C9-O10-C11-O12 4°; O10-C11-C13-C14 23°	0.00
2	C1-C2-C3-C4 72°; C8-C9-O10-C11 -82°; C9-O10-C11-O12 -5°; O10-C11-C13-C14 -28°	2.46
3	C1-C2-C3-C4 180°; C8-C9-O10-C11 -83°; C9-O10-C11-O12 -3°; O10-C11-C13-C14 146°	2.46
4	C1-C2-C3-C4 71°; C8-C9-O10-C11 -116°; C9-O10-C11-O12 -2°; O10-C11-C13-C14 -22°	5.03
5	C1-C2-C3-C4 179°; C8-C9-O10-C11 -82°; C9-O10-C11-O12 -6°; O10-C11-C13-C14 -30°	5.95

### CC[C@H]1CCCc2nn([Si](C)(C)C)nc21

conformer	shape	energy above the lowest (kJ/mol)
1	C1-C2-C3-C4 62°; N8-N9-Si10-C11 16°	0.00
2	C1-C2-C3-C4 165°; N8-N9-Si10-C11 170°	0.88
3	C1-C2-C3-C4 65°; N8-N9-Si10-C11 -101°	2.87
4	C1-C2-C3-C4 -60°; N8-N9-Si10-C11 -109°	7.04

### CC[C@H]1CCN(C(=O)OC)[C@]23NCCC[C@H]2CC[C@@]13OC(F)(F)F

conformer	shape	energy above the lowest (kJ/mol)
1	C1-C2-C3-C4 57°; C5-N6-C7-O8 -178°; N6-C7-O9-C10 178°; C18-C19-O20-C21 45°; C19-O20-C21-F22 40°; N6 on C11 axial; C19 on C11 equatorial; C17 on C16 axial	0.00
2	C1-C2-C3-C4 58°; C5-N6-C7-O8 1°; N6-C7-O9-C10 180°; C18-C19-O20-C21 82°; C19-O20-C21-F22 -154°; N6 on C11 axial; C19 on C11 equatorial; C17 on C16 axial	10.25
3	C1-C2-C3-C4 151°; C5-N6-C7-O8 -1°; N6-C7-O9-C10 180°; C18-C19-O20-C21 82°; C19-O20-C21-F22 -34°; N6 on C11 axial; C19 on C11 equatorial; C17 on C16 axial	14.76
4	C1-C2-C3-C4 -55°; C5-N6-C7-O8 4°; N6-C7-O9-C10 -179°; C18-C19-O20-C21 46°; C19-O20-C21-F22 39°; N6 on C11 axial; C19 on C11 equatorial; C17 on C16 axial	17.51